## Computed bonds broken and formed (gas phase, 298.15 K, bond dissociation enthalpies in kcal/mol, ±0.5 kcal/mol)

Clc1cccc(Br)n1 + BrBr -> Clc1cc(Br)cc(Br)n1 + Br; broken C-H in Clc1cccc(Br)n1 112.9, Br-Br in BrBr 46.0; formed C-Br in Clc1cc(Br)cc(Br)n1 80.8, H-Br in Br 87.2; ΔH 158.9 - 168.0 = -9.1 kcal/mol